# Bonds broken and formed, calculated (isolated molecules, 298.15 K, bond dissociation enthalpies in kJ/mol, ±3 kJ/mol)

CCc1c(N(C)C)cccc1C(F)(F)F + ammonia (N) -> methylamine (CN) + Cc1c(N(C)C)cccc1C(F)(F)F; broken C-C in CCc1c(N(C)C)cccc1C(F)(F)F 318.2, N-H in ammonia (N) 448.6; formed C-N in methylamine (CN) 352.4, C-H in Cc1c(N(C)C)cccc1C(F)(F)F 373.7; ΔH 766.8 - 726.1 = 40.7 kJ/mol